Distorted molecules, computed positions (Å), displacements from the relaxed shape (Å), forces (eV/Å, ±0.009) and work on the way back, half of force times distance (eV). Atoms in the order of the SMILES, hydrogens last

## CCCCNC(C)=O

atom x y z dx dy dz Fx Fy Fz work
C1 -0.576 -0.927 2.152 -0.047 -0.071 -0.080 1.777 3.780 5.455 0.394
C2 -0.044 0.508 1.725 0.012 0.012 0.012 -0.092 -2.211 -1.881 0.025
C3 1.379 0.444 1.086 0.057 0.003 0.023 -1.387 0.501 -1.886 0.060
C4 1.468 -0.321 -0.277 0.095 0.049 -0.050 -6.375 -2.038 1.593 0.393
N5 0.550 0.214 -1.387 -0.017 0.008 -0.100 0.801 -4.968 3.994 0.226
C6 -0.691 -0.346 -1.646 -0.038 -0.064 -0.017 3.229 6.562 -3.426 0.242
C7 -1.379 0.440 -2.748 0.000 -0.041 -0.038 -0.303 1.165 2.537 0.072
O8 -1.140 -1.263 -1.136 0.005 0.001 -0.038 -2.394 -5.396 3.039 0.066
H9 -1.496 -0.752 2.789 -0.025 0.005 0.021 0.667 -0.592 -1.232 0.023
H10 0.193 -1.279 2.947 -0.010 0.004 0.028 -1.128 0.029 -1.394 0.014
H11 -0.639 -1.563 1.372 0.050 -0.007 -0.042 -0.587 -1.985 -2.308 -0.041
H12 0.027 1.216 2.522 0.047 0.005 -0.014 -0.385 0.259 0.659 0.013
H13 -0.778 0.821 0.962 0.003 -0.065 -0.033 0.433 0.502 0.330 0.021
H14 2.029 -0.075 1.753 -0.008 -0.079 -0.012 0.768 0.029 0.613 0.008
H15 1.667 1.490 0.877 -0.006 0.035 0.026 0.382 -0.404 0.440 0.002
H16 1.045 -1.430 -0.058 0.047 -0.052 0.012 0.831 2.436 -0.605 0.047
H17 2.394 -0.498 -0.619 -0.008 -0.053 -0.041 3.400 0.015 -1.302 -0.013
H18 0.848 1.040 -1.696 -0.043 0.003 0.049 0.683 3.780 -1.963 0.057
H19 -2.248 0.924 -2.310 0.008 -0.027 -0.040 -0.168 0.022 0.225 0.005
H20 -1.757 -0.241 -3.398 -0.035 -0.016 0.063 -0.874 -1.798 -2.307 0.043
H21 -0.812 1.225 -3.182 -0.046 -0.019 0.001 0.721 0.313 -0.578 0.020

Sum of the work: 1.680 eV. Energy above the relaxed shape: 1.687 eV

## C[Si](C)(C)c1cccc(CC#N)c1

atom x y z dx dy dz Fx Fy Fz work
C1 0.093 -2.586 0.999 0.000 0.000 0.000 -0.014 -0.003 0.027 0.000
Si2 -0.461 -0.896 1.567 0.000 0.000 0.000 -0.004 0.008 -0.020 0.000
C3 0.429 -0.419 3.138 0.000 0.000 0.000 -0.004 -0.001 0.031 0.000
C4 -2.304 -0.885 1.863 0.000 0.000 0.000 -0.006 -0.032 0.002 0.000
C5 -0.058 0.367 0.239 0.000 0.000 0.000 -0.298 0.714 0.370 0.000
C6 -0.373 1.720 0.428 0.000 0.000 0.000 -0.010 -0.768 0.291 0.000
C7 -0.083 2.671 -0.541 0.000 0.000 0.000 0.448 -0.027 -0.968 0.000
C8 0.532 2.288 -1.729 0.000 0.000 0.000 0.390 -2.670 0.055 0.000
C9 0.887 0.820 -1.967 0.033 -0.134 -0.022 -1.579 7.127 0.962 0.514
C10 1.506 0.523 -3.239 0.000 0.000 0.000 0.789 -1.359 -1.169 0.000
C11 0.519 0.121 -4.245 0.000 0.000 0.000 -0.021 -0.072 -0.171 0.000
N12 -0.267 -0.199 -5.030 0.000 0.000 0.000 0.014 0.021 0.021 0.000
C13 0.558 0.009 -0.963 0.000 0.000 0.000 0.217 -2.505 0.501 0.000
H14 -0.414 -2.887 0.082 0.000 0.000 0.000 -0.001 0.001 -0.010 0.000
H15 1.168 -2.616 0.818 0.000 0.000 0.000 0.005 -0.002 -0.002 0.000
H16 -0.135 -3.332 1.762 0.000 0.000 0.000 0.005 0.010 -0.005 0.000
H17 1.508 -0.392 2.988 0.000 0.000 0.000 0.001 -0.002 -0.007 0.000
H18 0.116 0.568 3.482 0.000 0.000 0.000 0.006 -0.006 -0.008 0.000
H19 0.218 -1.131 3.938 0.000 0.000 0.000 -0.004 0.006 -0.009 0.000
H20 -2.646 0.102 2.180 0.000 0.000 0.000 0.000 0.003 -0.001 0.000
H21 -2.581 -1.599 2.640 0.000 0.000 0.000 0.005 0.015 -0.008 0.000
H22 -2.846 -1.148 0.954 0.000 0.000 0.000 0.005 0.004 0.008 0.000
H23 -0.852 2.039 1.346 0.000 0.000 0.000 0.000 -0.015 0.014 0.000
H24 -0.334 3.710 -0.376 0.000 0.000 0.000 0.017 0.011 -0.021 0.000
H25 0.757 3.028 -2.487 0.000 0.000 0.000 0.046 -0.091 -0.058 0.000
H26 2.103 1.334 -3.656 0.000 0.000 0.000 -0.094 0.077 0.225 0.000
H27 2.175 -0.320 -3.067 0.000 0.000 0.000 0.190 -0.140 -0.387 0.000
H28 0.818 -1.028 -1.148 0.000 0.000 0.000 -0.103 -0.306 0.335 0.000

Sum of the work: 0.514 eV. Energy above the relaxed shape: 0.545 eV